Dissociation curves, computed (gas phase, molecules kept rigid in the shapes that they have in contact, zero with the same shapes far apart, from a machine-learned potential, ±0.4 kJ/mol):

N[C@@H]1C=CC1 and benzene, c1ccccc1, C···C

| distance (Å) | energy (kJ/mol) |
| --- | --- |
| 3.11 | -7.4 |
| 3.31 | -14.6 |
| 3.51 | -16.3 |
| 3.71 | -15.4 |
| 3.91 | -13.5 |
| 4.21 | -10.5 |
| 4.51 | -7.9 |
| 5.01 | -4.8 |
| 5.51 | -3.0 |
| 6.51 | -1.2 |
| 7.51 | -0.6 |
| 9.51 | -0.2 |

acetamide, CC(N)=O and nitrogen, N#N, N···N

| distance (Å) | energy (kJ/mol) |
| --- | --- |
| 2.96 | -2.2 |
| 3.16 | -6.0 |
| 3.36 | -6.9 |
| 3.56 | -6.4 |
| 3.76 | -5.6 |
| 4.06 | -4.2 |
| 4.36 | -3.1 |
| 4.86 | -1.8 |
| 5.36 | -1.1 |
| 6.36 | -0.4 |
| 7.36 | -0.2 |
| 9.36 | -0.1 |

hydronium, [OH3+] and chloromethane, CCl, H···Cl

| distance (Å) | energy (kJ/mol) |
| --- | --- |
| 1.40 | -38.4 |
| 1.60 | -95.0 |
| 1.80 | -106.9 |
| 2.00 | -100.5 |
| 2.20 | -87.7 |
| 2.50 | -67.5 |
| 2.80 | -50.8 |
| 3.30 | -32.4 |
| 3.80 | -21.9 |
| 4.80 | -11.7 |
| 5.80 | -6.9 |
| 7.80 | -3.3 |

chloride, [Cl-] and toluene, Cc1ccccc1, Cl···H

| distance (Å) | energy (kJ/mol) |
| --- | --- |
| 2.11 | -31.5 |
| 2.31 | -40.4 |
| 2.51 | -42.6 |
| 2.71 | -41.2 |
| 2.91 | -38.2 |
| 3.21 | -32.8 |
| 3.51 | -27.3 |
| 4.01 | -19.9 |
| 4.51 | -14.6 |
| 5.51 | -8.2 |
| 6.51 | -4.7 |
| 8.51 | -2.2 |